Computed geometry (gas phase, Å, at the energy minimum)

36
C13H21NS
C 2.5809 0.2378 0.7741
H -1.7668 2.0875 0.1473
C -0.1494 -0.1149 -0.5861
C -2.1858 -2.8699 0.9530
H 0.7866 -0.5408 -0.9631
H -2.9106 -2.7784 -1.7273
N -1.4072 -2.8740 2.0149
H -0.6764 2.7304 1.3682
C 3.6064 0.1887 1.8988
C 0.7618 2.2099 -0.8853
C -1.8821 -1.9293 -0.0637
H 3.0205 0.7209 -0.1014
C -1.6324 -1.1548 -2.3865
H 4.5067 -0.3433 1.5953
H -0.8251 -1.8542 -2.6202
H 1.5511 1.7789 -1.5028
H 0.8944 0.4754 2.0755
H 3.8959 1.1943 2.2049
C -0.9781 1.8191 0.8496
H -1.8691 0.7956 -1.5417
C -2.5804 -1.7975 -1.3829
C 1.3230 0.9814 1.2073
H -2.1550 -0.9401 -3.3189
H -3.0013 -3.5799 0.9069
H 3.1949 -0.3186 2.7719
H -0.0272 2.5637 -1.5469
H 1.1742 3.0783 -0.3702
H 1.6149 1.9715 1.5730
C 0.2312 1.2053 0.1433
C -1.0461 0.1292 -1.8126
H 2.3329 -0.7837 0.4776
C -0.7911 -1.1674 0.2882
H -3.4770 -1.1803 -1.2771
S -0.2566 -1.7136 1.8261
H -1.3959 1.1345 1.5883
H -0.4619 0.6382 -2.5775
SMILES: CCCC(C)(C)[C@@H]1CCCc2cnsc21

52
C15H33N3O
H 2.5025 -2.1350 3.6392
C -1.5681 0.7346 -0.4877
C 0.1463 -1.7260 2.1166
H -1.0299 -0.9621 -1.7416
H 1.1188 4.2330 -2.9836
H -0.8384 -1.7571 0.2241
C -0.7320 -1.0416 1.0419
N -0.0399 1.3512 -2.8259
H -2.4551 2.3951 -1.5118
H 0.7835 1.5711 -3.3719
H 1.6920 -2.1709 0.6929
H 0.8698 1.0791 1.9662
H 0.2492 2.3084 0.8906
H 1.9938 -0.7304 1.6109
C -1.5059 2.1741 -1.0220
H 4.3423 -1.4050 2.1121
H -2.7201 -0.5224 -3.5604
H -0.8288 1.5615 2.0852
H -3.0632 1.0215 -2.8364
H -1.7296 -0.9242 1.4804
C -0.3870 2.5012 -2.0084
H 4.0978 -2.8421 1.1277
C -1.0899 0.8490 -3.7172
C 2.5627 -2.5272 2.6218
H -1.4385 2.8703 -0.1862
C -1.8924 -0.3106 -1.5932
C -2.2836 0.2689 -2.9492
C 1.6249 -1.7535 1.7012
H 0.5318 2.7396 -1.4526
H -1.4376 1.6204 -4.4099
H 0.5925 0.3787 -1.3443
H 0.3973 -1.7093 4.2722
H 0.0783 -3.7060 3.0353
H -0.6250 0.0557 -4.3033
H 2.2636 -3.5757 2.6737
H -1.4675 -3.1488 2.4023
H -2.7005 -0.9520 -1.2401
H 0.4338 -0.1003 3.5678
C -0.3498 0.2970 0.3762
N -0.8100 3.6480 -2.8068
C 4.0042 -2.4414 2.1375
H -1.2424 4.3391 -2.2085
C -0.0036 1.3776 1.3947
H -0.2130 -3.7072 1.2916
H -2.4132 0.7451 0.2063
O 0.8042 0.0871 -0.4391
H 0.3731 3.8395 -4.3884
N 0.2449 4.3034 -3.5002
H -1.0963 -0.9631 3.7218
C -0.3913 -3.1594 2.2184
C -0.0344 -1.0789 3.4949
H 4.6796 -2.9999 2.7848
SMILES: CCCC(C)(C)C[C@@](C)(O)[C@@H]1CCCN[C@@H](NN)C1

45
C16H23N5O
H 1.9746 -2.6516 3.1588
H 4.9124 -0.7099 1.8578
H 0.7533 -1.7033 5.0823
N -0.8655 1.3760 -0.9734
C -0.7188 -2.3792 2.8692
C -1.3010 1.2103 -4.0275
C -0.6809 1.2633 0.3918
O -0.0403 -0.9709 0.1564
H -0.4168 -3.2642 3.4298
H 4.4289 -2.2619 2.5384
H -1.0931 3.2832 -4.4404
C -0.8918 2.6036 -3.6122
C 1.6905 -1.8230 2.5032
H -0.2514 0.7417 2.7862
H -0.8435 -2.6520 1.8240
H -3.3246 1.3329 -3.3113
C -1.0062 2.4943 0.8967
H 1.5384 -2.2384 1.5071
N -2.0371 -1.3671 -4.8710
C -2.8999 -0.5568 -4.2530
H -1.7478 4.0971 -2.4420
H 0.6293 0.6873 -4.8337
C 2.8239 -0.8090 2.4473
C -0.2364 -0.0314 0.9224
H -0.1094 -1.5619 -5.5560
C 0.3422 -1.2900 3.0104
H -0.5307 -0.5198 4.8330
H -0.7658 0.6025 -1.6106
N -1.6357 3.0966 -2.4660
C -1.2898 2.6363 -1.2117
H -1.6745 -2.0309 3.2608
H -3.8942 -0.9548 -4.0965
H -0.9884 2.8238 1.9220
H 2.5301 0.0271 1.8096
C -2.5872 0.7257 -3.8168
H 3.0165 -0.3954 3.4394
H 0.1894 2.6168 -3.4356
C 4.1018 -1.4356 1.9062
N -1.3788 3.3534 -0.1086
C -0.3906 0.3699 -4.6597
C 0.4400 -0.8600 4.4694
H 3.9415 -1.8293 0.9026
C -0.8038 -0.8944 -5.0624
H 1.1621 -0.0549 4.6014
N -0.0712 -0.0963 2.2624
SMILES: CCCC(C)(C)NC(=O)c1cnc(NCc2ccncc2)[nH]1